## Geometry and vibrations (computed, isolated molecules, Å, at the energy minimum)

### CC(=O)OC[C@@H](C)C[N+](=O)[O-], C6H11NO4

Frequencies (harmonic, cm-1): 41, 65, 74, 89, 106, 115, 178, 219, 267, 291, 318, 386, 425, 470, 512, 606, 624, 674, 742, 842, 884, 923, 934, 975, 979, 1012, 1075, 1091, 1121, 1169, 1200, 1248, 1264, 1320, 1329, 1355, 1399, 1409, 1416, 1419, 1435, 1478, 1480, 1488, 1495, 1509, 1511, 1615, 1807, 3037, 3064, 3067, 3084, 3092, 3113, 3128, 3131, 3142, 3155, 3183
Zero-point energy: 470 kJ/mol
Entropy at 298.15 K (vibrations below 60 cm^-1 counted as 60): 457.1 J/(mol K)
Rotational constants (GHz): 1.304, 1.044, 0.701

22
CC(=O)OC[C@@H](C)C[N+](=O)[O-]
C 0.8500 0.9364 -2.9178
C 0.2664 -0.1159 -2.0301
O -0.7325 -0.7515 -2.2413
O 1.0119 -0.2626 -0.9084
C 0.4789 -1.1656 0.0650
C -0.6080 -0.5170 0.9055
C -1.1038 -1.5195 1.9413
C -0.1061 0.7273 1.6179
N 0.1774 1.8608 0.6804
O -0.6841 2.1353 -0.1417
O 1.2325 2.4556 0.8165
H 0.7222 1.9029 -2.4318
H 0.3340 0.9314 -3.8708
H 1.9149 0.7664 -3.0540
H 0.0863 -2.0501 -0.4326
H 1.3298 -1.4425 0.6865
H -1.4307 -0.2299 0.2514
H -1.4768 -2.4170 1.4512
H -1.9124 -1.1008 2.5380
H -0.3007 -1.8151 2.6186
H -0.8675 1.1132 2.2936
H 0.8185 0.5581 2.1627

### N#CCc1ccc(-c2ccncc2)o1, C11H8N2O

Frequencies (harmonic, cm-1): 33, 34, 80, 102, 142, 203, 273, 286, 344, 352, 381, 442, 517, 522, 617, 672, 675, 693, 731, 748, 809, 835, 868, 881, 932, 961, 964, 980, 997, 1004, 1007, 1041, 1085, 1093, 1109, 1222, 1230, 1242, 1244, 1259, 1321, 1339, 1362, 1414, 1448, 1477, 1522, 1586, 1612, 1641, 1664, 2309, 3055, 3095, 3176, 3178, 3202, 3218, 3262, 3273
Zero-point energy: 435 kJ/mol
Entropy at 298.15 K (vibrations below 60 cm^-1 counted as 60): 446.5 J/(mol K)
Rotational constants (GHz): 2.827, 0.304, 0.275

22
N#CCc1ccc(-c2ccncc2)o1
N -3.6562 3.6617 -1.9505
C -3.3047 2.8618 -1.1949
C -2.8388 1.8470 -0.2529
C -1.4894 1.3452 -0.6376
C -0.6450 1.6155 -1.6619
C 0.5002 0.7861 -1.4538
C 0.2656 0.0738 -0.3177
C 1.0320 -0.9200 0.4136
C 0.5436 -1.5032 1.5818
C 1.3245 -2.4453 2.2383
N 2.5300 -2.8400 1.8232
C 2.9879 -2.2752 0.7012
C 2.2915 -1.3260 -0.0304
O -0.9581 0.4117 0.1927
H -2.8126 2.2803 0.7478
H -3.5592 1.0282 -0.2333
H -0.8202 2.3170 -2.4582
H 1.3791 0.7297 -2.0707
H -0.4240 -1.2284 1.9733
H 0.9614 -2.9074 3.1471
H 3.9660 -2.6001 0.3716
H 2.7265 -0.9125 -0.9290

### C=C[C@@H]1CCC[C@@H](C(C)C)O1, C10H18O

Frequencies (harmonic, cm-1): 62, 82, 129, 154, 178, 222, 242, 250, 284, 322, 369, 408, 421, 431, 469, 510, 566, 575, 732, 807, 848, 883, 890, 915, 933, 942, 953, 975, 993, 1012, 1018, 1040, 1070, 1092, 1110, 1138, 1168, 1184, 1205, 1227, 1242, 1290, 1306, 1316, 1336, 1349, 1363, 1376, 1382, 1394, 1396, 1404, 1416, 1423, 1445, 1480, 1489, 1496, 1500, 1503, 1512, 1524, 1688, 2979, 3022, 3025, 3027, 3029, 3031, 3033, 3043, 3081, 3088, 3095, 3096, 3103, 3122, 3137, 3141, 3154, 3244
Zero-point energy: 693 kJ/mol
Entropy at 298.15 K (vibrations below 60 cm^-1 counted as 60): 437.4 J/(mol K)
Rotational constants (GHz): 1.549, 0.884, 0.667

29
C=C[C@@H]1CCC[C@@H](C(C)C)O1
C 0.9562 0.7517 2.6034
C 0.1578 -0.3127 2.5780
C -1.0169 -0.4844 1.6464
C -1.2053 -1.9323 1.2036
C -0.1465 -2.3247 0.1849
C -0.1637 -1.3326 -0.9718
C 0.0204 0.0852 -0.4529
C -0.1010 1.1632 -1.5230
C 0.8930 0.9370 -2.6569
C 0.1023 2.5474 -0.9178
O -0.9709 0.3927 0.5303
H 0.8163 1.5669 1.9071
H 1.7588 0.8301 3.3221
H 0.3092 -1.1140 3.2941
H -1.9118 -0.1730 2.1911
H -2.1951 -2.0249 0.7523
H -1.1796 -2.5844 2.0783
H 0.8410 -2.3133 0.6549
H -0.3192 -3.3395 -0.1743
H -1.1187 -1.3924 -1.5028
H 0.6287 -1.5686 -1.6818
H 1.0169 0.1586 0.0044
H -1.1179 1.1008 -1.9226
H 0.8502 1.7651 -3.3639
H 1.9129 0.8867 -2.2693
H 0.6948 0.0199 -3.2084
H -0.6092 2.7371 -0.1182
H 1.1117 2.6354 -0.5084
H -0.0143 3.3190 -1.6788